# Conformers (calculated, isolated molecules, atoms numbered as in the SMILES, hydrogens last, from a machine-learned potential, ±0.004 eV)

## Cc1nnccc1OC(=O)[C@@H]1S[C@@]2(/C=N\O)C[C@@H](C(F)(F)F)[C@H]12

conformer: shape, ΔE (eV)
1: C6-C7-O8-C9 112°; C7-O8-C9-O10 -5°; O8-C9-C11-S12 -74°; S12-C13-C14-N15 82°; C14-N15-O16-H31 -178°, 0.000
2: C6-C7-O8-C9 57°; C7-O8-C9-O10 -5°; O8-C9-C11-S12 -69°; S12-C13-C14-N15 84°; C14-N15-O16-H31 -178°, 0.025
3: C6-C7-O8-C9 -55°; C7-O8-C9-O10 -7°; O8-C9-C11-S12 -75°; S12-C13-C14-N15 83°; C14-N15-O16-H31 -178°, 0.036
4: C6-C7-O8-C9 47°; C7-O8-C9-O10 2°; O8-C9-C11-S12 126°; S12-C13-C14-N15 90°; C14-N15-O16-H31 -178°, 0.101

## c1ccc2c(/N=N/c3cscn3)cccc2c1

1: C4-C5-N6-N7 166°; N6-N7-C8-C9 -7°, 0.000
2: C4-C5-N6-N7 -174°; N6-N7-C8-C9 180°, 0.009